Molecules relaxed and distorted: calculated positions (Å); atoms in the order of the SMILES, hydrogens last

# C=C(C)/C=C/[C@@H](C=O)C(=C)C

7.2 kcal/mol higher:
25
positions
C -0.132 -0.839 3.683
C 0.342 -0.252 2.558
C 1.790 0.279 2.527
C -0.463 -0.150 1.381
C -0.061 0.402 0.229
C -0.971 0.511 -0.993
C -0.939 1.934 -1.597
O -0.061 2.753 -1.449
C -0.530 -0.440 -2.114
C -1.466 -1.126 -2.749
C 0.906 -0.505 -2.439
H 0.451 -0.945 4.612
H -1.145 -1.244 3.713
H 2.277 0.117 3.511
H 1.780 1.353 2.326
H 2.356 -0.249 1.767
H -1.485 -0.502 1.480
H 0.912 0.848 0.112
H -1.941 0.314 -0.738
H -1.729 2.102 -2.301
H -2.533 -1.103 -2.403
H -1.235 -1.796 -3.545
H 1.065 -1.055 -3.374
H 1.284 0.503 -2.625
H 1.470 -0.928 -1.637

Relaxed:
25
positions
C -0.135 -0.827 3.682
C 0.371 -0.254 2.579
C 1.774 0.274 2.539
C -0.456 -0.134 1.380
C -0.060 0.424 0.229
C -0.944 0.522 -0.974
C -0.911 1.909 -1.595
O -0.046 2.727 -1.400
C -0.555 -0.433 -2.092
C -1.486 -1.143 -2.732
C 0.899 -0.491 -2.451
H 0.453 -0.929 4.582
H -1.149 -1.204 3.698
H 2.271 0.117 3.494
H 1.782 1.340 2.314
H 2.355 -0.225 1.762
H -1.463 -0.533 1.454
H 0.934 0.842 0.135
H -1.981 0.314 -0.701
H -1.734 2.111 -2.304
H -2.529 -1.093 -2.447
H -1.222 -1.801 -3.548
H 1.053 -1.095 -3.342
H 1.300 0.509 -2.629
H 1.477 -0.926 -1.634

# C=CC/C=C/C(=C)C(=O)O

Relaxed:
20
positions
C -2.267 -2.047 -0.504
C -1.670 -1.863 -1.681
C -0.451 -1.013 -1.914
C 0.177 -0.499 -0.659
C 0.293 0.806 -0.386
C 0.907 1.426 0.790
C 1.054 2.760 0.861
C 1.341 0.590 1.944
O 1.030 -0.558 2.137
O 2.137 1.260 2.807
H -3.142 -2.675 -0.421
H -1.899 -1.579 0.399
H -2.076 -2.352 -2.561
H 0.282 -1.617 -2.459
H -0.709 -0.182 -2.575
H 0.533 -1.231 0.052
H -0.081 1.520 -1.113
H 0.714 3.385 0.047
H 1.501 3.234 1.719
H 2.326 0.636 3.518

179.5 kcal/mol higher:
20
positions
C -2.131 -1.941 -0.608
C -1.764 -1.759 -1.687
C -0.584 -0.962 -1.868
C 0.339 -0.497 -0.757
C 0.226 0.765 -0.642
C 0.995 1.368 0.788
C 1.137 2.943 0.883
C 1.427 0.526 2.106
O 0.951 -0.471 2.149
O 2.101 1.349 2.821
H -3.043 -2.624 -0.416
H -1.857 -1.766 0.493
H -2.074 -2.266 -2.637
H 0.276 -1.578 -2.391
H -0.810 -0.165 -2.503
H 0.609 -1.297 0.147
H -0.182 1.691 -1.128
H 0.696 3.416 -0.119
H 1.575 3.262 1.921
H 2.205 0.685 3.615